Conformers, computed (isolated molecules, atoms numbered as in the SMILES, hydrogens last, ±0.4 kJ/mol)

CC(=O)[C@@H](C[C@H]1CO1)C(=O)O:

conformer	shape	relative energy (kJ/mol)
1	C1-C2-C4-C5 55°; C2-C4-C5-C6 65°; C4-C5-C6-C7 -145°; C2-C4-C9-O10 180°; C4-C9-O11-H21 0°; hydrogen bond O11-H···O3 1.67 Å	0.0
2	C1-C2-C4-C5 166°; C2-C4-C5-C6 -67°; C4-C5-C6-C7 -135°; C2-C4-C9-O10 -10°; C4-C9-O11-H21 179°	2.2
3	C1-C2-C4-C5 103°; C2-C4-C5-C6 -54°; C4-C5-C6-C7 -129°; C2-C4-C9-O10 149°; C4-C9-O11-H21 8°; hydrogen bond O11-H···O3 1.79 Å	3.0
4	C1-C2-C4-C5 -165°; C2-C4-C5-C6 -169°; C4-C5-C6-C7 -140°; C2-C4-C9-O10 -56°; C4-C9-O11-H21 176°	4.7
5	C1-C2-C4-C5 -178°; C2-C4-C5-C6 70°; C4-C5-C6-C7 92°; C2-C4-C9-O10 -22°; C4-C9-O11-H21 177°	6.4

[N-]=[N+]=CC(=O)Cc1cccs1:

conformer	shape	relative energy (kJ/mol)
1	N2-C3-C4-O5 0°; C3-C4-C6-C7 22°; C4-C6-C7-C8 -100°	0.0
2	N2-C3-C4-O5 -179°; C3-C4-C6-C7 74°; C4-C6-C7-C8 -116°	6.5
3	N2-C3-C4-O5 180°; C3-C4-C6-C7 81°; C4-C6-C7-C8 55°	8.0

17
[N-]=[N+]=CC(=O)Cc1cccs1 conformer 1, 0.0 kJ/mol
N -3.1191 1.8744 -2.4682
N -2.3127 1.3420 -1.8918
C -1.4351 0.6763 -1.1756
C -1.9881 -0.2425 -0.2030
O -3.1860 -0.3988 -0.0449
C -0.9856 -1.0587 0.6098
C 0.3911 -0.4900 0.7098
C 1.5014 -0.8371 -0.0106
C 2.6392 -0.0411 0.2980
C 2.3696 0.8997 1.2496
S 0.7411 0.8178 1.7714
H -0.3960 0.8859 -1.3525
H -1.4395 -1.2081 1.5885
H -0.9292 -2.0394 0.1332
H 1.4995 -1.6395 -0.7340
H 3.6090 -0.1656 -0.1576
H 3.0403 1.6248 1.6778

17
[N-]=[N+]=CC(=O)Cc1cccs1 conformer 2, 6.5 kJ/mol
N 0.5166 0.7539 2.7610
N 0.6906 1.4253 1.8680
C 0.9012 2.1796 0.8185
C 1.3013 1.5838 -0.4439
O 1.5071 2.2844 -1.4166
C 1.4175 0.0678 -0.5181
C 0.0656 -0.5798 -0.5545
C -0.4913 -1.4215 0.3686
C -1.8087 -1.8313 0.0234
C -2.2258 -1.2874 -1.1564
S -1.0274 -0.2806 -1.8507
H 0.7543 3.2375 0.9463
H 1.9909 -0.1533 -1.4161
H 1.9636 -0.3192 0.3440
H 0.0275 -1.7379 1.2619
H -2.4133 -2.4960 0.6201
H -3.1698 -1.4251 -1.6554

17
[N-]=[N+]=CC(=O)Cc1cccs1 conformer 3, 8.0 kJ/mol
N -2.9684 -0.1873 1.2321
N -2.1223 0.5051 1.5203
C -1.1244 1.2873 1.8509
C 0.2425 0.8074 1.7686
O 1.1695 1.5359 2.0698
C 0.4819 -0.6045 1.2570
C 0.4382 -0.6157 -0.2450
C 1.1746 0.1541 -1.1041
C 0.8702 -0.1003 -2.4685
C -0.0947 -1.0551 -2.6210
S -0.6327 -1.6451 -1.1082
H -1.3769 2.2854 2.1632
H 1.4647 -0.9045 1.6151
H -0.2555 -1.2979 1.6640
H 1.9017 0.8758 -0.7624
H 1.3447 0.4009 -3.2976
H -0.5130 -1.4416 -3.5343

CN(C)Cn1ncnn1:

conformer	shape	relative energy (kJ/mol)
1	C1-N2-C4-N5 -65°; N2-C4-N5-N6 85°	0.0
2	C1-N2-C4-N5 72°; N2-C4-N5-N6 77°	11.9
3	C1-N2-C4-N5 163°; N2-C4-N5-N6 93°	13.5

18
CN(C)Cn1ncnn1 conformer 1, 0.0 kJ/mol
C 1.4631 -1.1463 -0.3825
N 1.2408 -0.1017 0.6039
C 1.5221 1.2203 0.0685
C -0.0209 -0.1893 1.2574
N -1.1924 0.0228 0.3860
N -1.7475 -0.9380 -0.3401
C -2.6741 -0.2576 -1.0009
N -2.6787 1.0549 -0.6950
N -1.7233 1.2167 0.1896
H 0.8384 -1.0287 -1.2758
H 2.5081 -1.1254 -0.6850
H 1.2467 -2.1173 0.0588
H 0.8853 1.4783 -0.7865
H 1.3704 1.9687 0.8438
H 2.5613 1.2548 -0.2521
H -0.1517 -1.1786 1.6869
H -0.0967 0.5769 2.0242
H -3.3509 -0.7104 -1.7011

18
CN(C)Cn1ncnn1 conformer 2, 11.9 kJ/mol
C -0.7075 0.3854 1.5389
N -0.8415 -0.4484 0.3547
C -2.2302 -0.8106 0.1289
C -0.3059 0.1985 -0.8137
N 1.1426 0.2539 -0.7662
N 1.9222 -0.7849 -1.0209
C 3.1204 -0.2633 -0.8066
N 3.0702 1.0337 -0.4370
N 1.7989 1.3474 -0.4161
H -1.0643 -0.1697 2.4036
H 0.3368 0.6418 1.7005
H -1.2844 1.3183 1.4560
H -2.8752 0.0646 -0.0399
H -2.6029 -1.3429 1.0009
H -2.3034 -1.4707 -0.7335
H -0.5761 -0.3757 -1.6963
H -0.6335 1.2390 -0.9314
H 4.0337 -0.8163 -0.9219

18
CN(C)Cn1ncnn1 conformer 3, 13.5 kJ/mol
C 2.3360 0.1619 0.5447
N 0.9653 -0.2656 0.3199
C 0.3028 -0.5552 1.5825
C 0.2580 0.7337 -0.4374
N -0.9630 0.2020 -1.0138
N -2.1491 0.2861 -0.4263
C -2.9115 -0.3556 -1.2991
N -2.2203 -0.8050 -2.3669
N -0.9783 -0.4408 -2.1669
H 2.8712 -0.6279 1.0668
H 2.8293 0.3388 -0.4093
H 2.3997 1.0775 1.1515
H 0.2900 0.3188 2.2504
H 0.8295 -1.3665 2.0799
H -0.7232 -0.8655 1.4041
H -0.0457 1.6033 0.1587
H 0.8775 1.0548 -1.2702
H -3.9682 -0.4948 -1.1688

C=C[C@@H](OC(=O)CC=O)C(=O)O:

conformer	shape	relative energy (kJ/mol)
1	C1-C2-C3-O4 -3°; C2-C3-O4-C5 -169°; C3-O4-C5-O6 6°; O4-C5-C7-C8 -177°; C5-C7-C8-O9 136°	0.0
2	C1-C2-C3-O4 130°; C2-C3-O4-C5 -176°; C3-O4-C5-O6 4°; O4-C5-C7-C8 -169°; C5-C7-C8-O9 137°	0.9
3	C1-C2-C3-O4 130°; C2-C3-O4-C5 -176°; C3-O4-C5-O6 4°; O4-C5-C7-C8 179°; C5-C7-C8-O9 136°	1.1
4	C1-C2-C3-O4 129°; C2-C3-O4-C5 -174°; C3-O4-C5-O6 -1°; O4-C5-C7-C8 -82°; C5-C7-C8-O9 0°	2.4
5	C1-C2-C3-O4 0°; C2-C3-O4-C5 -171°; C3-O4-C5-O6 2°; O4-C5-C7-C8 -170°; C5-C7-C8-O9 139°	4.1

C#CC[C@@H](CO)CCl:

conformer	shape	relative energy (kJ/mol)
1	C2-C3-C4-C5 -61°; C3-C4-C5-O6 77°; C4-C5-O6-H15 -59°; C3-C4-C7-Cl8 64°	0.0
2	C2-C3-C4-C5 172°; C3-C4-C5-O6 59°; C4-C5-O6-H15 170°; C3-C4-C7-Cl8 172°	0.6
3	C2-C3-C4-C5 65°; C3-C4-C5-O6 -175°; C4-C5-O6-H15 -176°; C3-C4-C7-Cl8 -59°	1.2
4	C2-C3-C4-C5 -53°; C3-C4-C5-O6 -51°; C4-C5-O6-H15 82°; C3-C4-C7-Cl8 66°	1.6
5	C2-C3-C4-C5 -64°; C3-C4-C5-O6 -60°; C4-C5-O6-H15 -179°; C3-C4-C7-Cl8 170°	2.5

17
C#CC[C@@H](CO)CCl conformer 1, 0.0 kJ/mol
C 0.5712 1.7851 -1.9658
C 0.5308 1.4811 -0.7990
C 0.4704 1.1002 0.6133
C -0.0469 -0.3250 0.8530
C -1.4723 -0.5342 0.3374
O -1.5596 -0.6877 -1.0664
C 0.8684 -1.3826 0.2641
Cl 2.4734 -1.3721 1.0562
H 0.6224 2.0633 -2.9894
H 1.4681 1.1966 1.0421
H -0.1761 1.8042 1.1392
H -0.0774 -0.4664 1.9363
H -2.1038 0.2906 0.6842
H -1.8729 -1.4559 0.7572
H -1.1896 0.0995 -1.4766
H 1.0385 -1.2202 -0.7953
H 0.4555 -2.3766 0.4094

17
C#CC[C@@H](CO)CCl conformer 2, 0.6 kJ/mol
C -1.9014 -0.6790 -2.5948
C -0.9516 -0.2842 -1.9665
C 0.1851 0.1692 -1.1683
C 0.1642 -0.3947 0.2612
C 1.4554 -0.0490 0.9773
O 1.5782 1.3683 1.0016
C -1.0531 0.1334 0.9988
Cl -1.2608 -0.6741 2.5814
H -2.7350 -1.0180 -3.1577
H 0.1983 1.2586 -1.1290
H 1.1117 -0.1387 -1.6561
H 0.0926 -1.4829 0.2072
H 2.2962 -0.4975 0.4402
H 1.4316 -0.4544 1.9902
H 2.3028 1.6014 1.5823
H -1.9604 -0.0546 0.4338
H -0.9537 1.1964 1.1983

17
C#CC[C@@H](CO)CCl conformer 3, 1.2 kJ/mol
C 0.4941 -1.4097 -2.8435
C 0.5902 -0.5352 -2.0197
C 0.6737 0.5170 -1.0089
C -0.3629 0.3424 0.1055
C -0.0942 -0.9144 0.9085
O -1.1631 -1.0657 1.8332
C -0.4546 1.5724 0.9900
Cl 1.1061 1.9655 1.7809
H 0.4165 -2.1758 -3.5740
H 0.5272 1.4852 -1.4907
H 1.6759 0.5322 -0.5781
H -1.3505 0.2324 -0.3526
H 0.8622 -0.8177 1.4304
H -0.0393 -1.7680 0.2297
H -0.9800 -1.8239 2.3888
H -1.1711 1.4131 1.7882
H -0.7300 2.4501 0.4122

17
C#CC[C@@H](CO)CCl conformer 4, 1.6 kJ/mol
C 1.2767 -2.0258 -1.2397
C 1.2765 -1.0591 -0.5185
C 1.2283 0.1300 0.3321
C -0.2011 0.6395 0.5486
C -0.9352 0.8528 -0.7751
O -0.1906 1.6299 -1.6948
C -1.0261 -0.3125 1.3932
Cl -0.4105 -0.4285 3.0665
H 1.2991 -2.8863 -1.8613
H 1.8201 0.9213 -0.1264
H 1.6819 -0.0934 1.2976
H -0.1308 1.5982 1.0653
H -1.1950 -0.1154 -1.2116
H -1.8606 1.3965 -0.5896
H 0.4308 1.0474 -2.1365
H -2.0568 0.0244 1.4689
H -1.0066 -1.3190 0.9812

C=C[C@@H](OC/C=C\Cl)c1ccncc1:

conformer	shape	relative energy (kJ/mol)
1	C1-C2-C3-O4 121°; C2-C3-O4-C5 -74°; C3-O4-C5-C6 -75°; O4-C5-C6-C7 123°; C2-C3-C9-C10 64°	0.0
2	C1-C2-C3-O4 -1°; C2-C3-O4-C5 -169°; C3-O4-C5-C6 179°; O4-C5-C6-C7 143°; C2-C3-C9-C10 -81°	4.3
3	C1-C2-C3-O4 2°; C2-C3-O4-C5 -153°; C3-O4-C5-C6 -73°; O4-C5-C6-C7 115°; C2-C3-C9-C10 100°	4.4
4	C1-C2-C3-O4 -129°; C2-C3-O4-C5 -165°; C3-O4-C5-C6 -176°; O4-C5-C6-C7 141°; C2-C3-C9-C10 94°	4.5
5	C1-C2-C3-O4 126°; C2-C3-O4-C5 -168°; C3-O4-C5-C6 -178°; O4-C5-C6-C7 139°; C2-C3-C9-C10 -89°	5.2